**Bond lengths and angles (computed, gas phase, atoms numbered as in the SMILES, hydrogens last)**

COc1cc([P@](C)CCN)c(NC(C)=O)[nH]1

bond,length (Å)
C1-O2,1.417
O2-C3,1.346
C3:C4,1.368
C4:C5,1.445
C5-P6,1.792
P6-C7,1.837
P6-C8,1.844
C8-C9,1.519
C9-N10,1.463
C5:C11,1.375
C11-N12,1.393
N12-C13,1.359
C13-C14,1.506
C13=O15,1.224
C11:N16,1.364
N16:C3,1.368

angle,value (degrees)
C1-O2-C3,113.3
O2-C3-C4,133.6
O2-C3-N16,116.8
C4-C3-N16,109.5
C3-C4-C5,106.6
C4-C5-P6,131.1
C4-C5-C11,105.9
P6-C5-C11,123.0
C5-P6-C7,101.8
C5-P6-C8,100.7
C7-P6-C8,99.0
P6-C8-C9,112.2
C8-C9-N10,110.1
C5-C11-N12,128.2

COc1cc(S(C)(=O)=O)cc2ccnnc12

bond,length (Å)
C1-O2,1.419
O2-C3,1.338
C3:C4,1.375
C4:C5,1.416
C5-S6,1.770
S6-C7,1.767
S6=O8,1.432
S6=O9,1.433
C5:C10,1.365
C10:C11,1.418
C11:C12,1.403
C12:C13,1.370
C13:N14,1.357
N14:N15,1.303
N15:C16,1.359
C16:C3,1.438
C16:C11,1.412

angle,value (degrees)
C1-O2-C3,116.7
O2-C3-C4,124.8
O2-C3-C16,115.9
C4-C3-C16,119.3
C3-C4-C5,119.5
C4-C5-S6,118.0
C4-C5-C10,123.2
S6-C5-C10,118.8
C5-S6-C7,103.0
C5-S6-O8,108.1
C5-S6-O9,107.9
C7-S6-O8,107.9
C7-S6-O9,107.7
O8-S6-O9,120.9

COc1cc(S(N)(=O)=O)c(/C=N/O)nc1N

bond,length (Å)
C1-O2,1.420
O2-C3,1.355
C3:C4,1.372
C4:C5,1.405
C5-S6,1.777
S6-N7,1.629
S6=O8,1.422
S6=O9,1.429
C5:C10,1.393
C10-C11,1.471
C11=N12,1.274
N12-O13,1.393
C10:N14,1.348
N14:C15,1.321
C15-N16,1.363
C15:C3,1.416

angle,value (degrees)
C1-O2-C3,116.3
O2-C3-C4,126.3
O2-C3-C15,115.2
C4-C3-C15,118.5
C3-C4-C5,119.4
C4-C5-S6,115.9
C4-C5-C10,118.6
S6-C5-C10,125.4
C5-S6-N7,107.6
C5-S6-O8,107.8
C5-S6-O9,106.0
N7-S6-O8,107.3
N7-S6-O9,106.1
O8-S6-O9,121.4

COc1cc(SB(O)O)nnc1Br

bond,length (Å)
C1-O2,1.424
O2-C3,1.333
C3:C4,1.374
C4:C5,1.406
C5-S6,1.760
S6-B7,1.859
B7-O8,1.337
B7-O9,1.358
C5:N10,1.325
N10:N11,1.342
N11:C12,1.304
C12-Br13,1.876
C12:C3,1.418

angle,value (degrees)
C1-O2-C3,116.8
O2-C3-C4,126.2
O2-C3-C12,117.7
C4-C3-C12,116.1
C3-C4-C5,117.6
C4-C5-S6,116.5
C4-C5-N10,122.8
S6-C5-N10,120.6
C5-S6-B7,104.9
S6-B7-O8,125.0
S6-B7-O9,111.7
O8-B7-O9,123.4
C5-N10-N11,119.8
N10-N11-C12,119.8